## Computed conformers (isolated molecules, atoms numbered as in the SMILES, hydrogens last, from a machine-learned potential, ±0.1 kcal/mol)

### CC(C)(C)[C@@H]1C=CCC[C@H]1c1cccs1

| conformer | shape | relative energy (kcal/mol) |
| --- | --- | --- |
| 1 | C1-C2-C5-C6 73°; C9-C10-C11-C12 94° | 0.00 |
| 2 | C1-C2-C5-C6 177°; C9-C10-C11-C12 -97° | 0.51 |
| 3 | C1-C2-C5-C6 -63°; C9-C10-C11-C12 79° | 0.76 |

### CC(C)(C)[C@@H]1C=CCC[C@@H]1c1ccncc1

| conformer | shape | relative energy (kcal/mol) |
| --- | --- | --- |
| 1 | C1-C2-C5-C6 176°; C9-C10-C11-C12 105° | 0.00 |
| 2 | C1-C2-C5-C6 -45°; C9-C10-C11-C12 158° | 1.70 |

### CC(C)(C)[C@@H]1CCC=C[C@@H]1[Si](C)(C)C

| conformer | shape | relative energy (kcal/mol) |
| --- | --- | --- |
| 1 | C1-C2-C5-C6 -71°; C9-C10-Si11-C12 155° | 0.00 |
| 2 | C1-C2-C5-C6 84°; C9-C10-Si11-C12 -58° | 4.60 |

### CC(C)(C)[C@@H]1CCC=C[C@@H]1c1ccccc1

| conformer | shape | relative energy (kcal/mol) |
| --- | --- | --- |
| 1 | C1-C2-C5-C6 53°; C9-C10-C11-C12 126° | 0.00 |
| 2 | C1-C2-C5-C6 82°; C9-C10-C11-C12 -24° | 3.86 |

### CC(C)(C)[C@@H]1CCC=C[C@H]1c1ccncc1

| conformer | shape | relative energy (kcal/mol) |
| --- | --- | --- |
| 1 | C1-C2-C5-C6 81°; C9-C10-C11-C12 29° | 0.00 |
| 2 | C1-C2-C5-C6 53°; C9-C10-C11-C12 -104° | 0.12 |

### CC(C)[C@@H]1C=CCC[C@@H]1C

| conformer | shape | relative energy (kcal/mol) |
| --- | --- | --- |
| 1 | C1-C2-C4-C5 -61° | 0.00 |
| 2 | C1-C2-C4-C5 63° | 1.03 |
| 3 | C1-C2-C4-C5 41° | 1.76 |
| 4 | C1-C2-C4-C5 -22° | 2.38 |
| 5 | C1-C2-C4-C5 -157° | 3.11 |